Reaction thermochemistry (computed, isolated molecules, 298.15 K, ±0.6 kcal/mol)

reaction: type | heat of reaction (kcal/mol) | ΔG (kcal/mol)
O=CCCC(=O)CCl + methylamine, CN = CN=CCCC(=O)CCl + water, O: imine formation with methylamine | -5.5 | -4.0
COC=CN(C)CBr + hydrogen bromide, Br = COC(Br)CN(C)CBr: addition of hydrogen bromide to the C=C bond | -16.8 | -6.2
CCCOC(=O)C(N)F + chlorine, ClCl = CCCOC(=O)C(N)(F)Cl + hydrogen chloride, Cl: chlorination of a saturated carbon | -28.7 | -27.9